**Proton affinities, calculated (gas phase, 298.15 K, ±2 kJ/mol)**

COC(=O)Oc1conc1Oc1ccc(C#N)nn1

| ion formed | atom | proton affinity (kJ/mol) |
| --- | --- | --- |
| COC(=O)Oc1conc1Oc1ccc(C#N)n[nH+]1 | N | 893.0 |
| COC(=O)Oc1co[nH+]c1Oc1ccc(C#N)nn1 | N | 878.7 |
| COC(=O)Oc1conc1Oc1ccc(C#N)[nH+]n1 | N | 864.8 |
| COC(=O)Oc1conc1Oc1ccc(C#[NH+])nn1 | N | 782.7 |

CCC(=O)COC

| ion formed | atom | proton affinity (kJ/mol) |
| --- | --- | --- |
| CCC(=[OH+])COC | O | 855.1 |
| CCC(=O)C[OH+]C | O | 837.9 |

Nc1cnncc1CO

| ion formed | atom | proton affinity (kJ/mol) |
| --- | --- | --- |
| Nc1cn[nH+]cc1CO | N | 979.4 |
| Nc1c[nH+]ncc1CO | N | 956.0 |
| [NH3+]c1cnncc1CO | N | 847.0 |

CS(=O)(=O)N1CCN([N+](=O)[O-])CC1

| ion formed | atom | proton affinity (kJ/mol) |
| --- | --- | --- |
| CS(=O)(=O)N1CC[NH+]([N+](=O)[O-])CC1 | N | 819.8 |
| CS(=O)(=[OH+])N1CCN([N+](=O)[O-])CC1 | O | 787.6 |

CCC(=O)OCC(=O)OC

| ion formed | atom | proton affinity (kJ/mol) |
| --- | --- | --- |
| CCC(=O)OCC(=[OH+])OC | O | 855.9 |
| CCC(=[OH+])OCC(=O)OC | O | 853.4 |
| CCC(=O)[OH+]CC(=O)OC | O | 785.9 |

CSc1ncco1

| ion formed | atom | proton affinity (kJ/mol) |
| --- | --- | --- |
| CSc1[nH+]cco1 | N | 909.1 |
| C[SH+]c1ncco1 | S | 777.7 |